Computed conformers (isolated molecules, atoms numbered as in the SMILES, hydrogens last, ±0.1 kcal/mol):

CC[C@@]12[C@H](F)CCN[C@@H]1CCN2C(=O)c1[nH]ccc1C(=O)OC

| conformer | shape | energy above the lowest (kcal/mol) |
| --- | --- | --- |
| 1 | C1-C2-C3-C4 160°; C11-N12-C13-O14 176°; N12-C13-C15-N16 128°; C18-C19-C20-O21 179°; C19-C20-O22-C23 179°; C2 on C3 axial; N12 on C3 equatorial; F5 on C4 axial; C10 on C9 axial | 0.00 |
| 2 | C1-C2-C3-C4 -53°; C11-N12-C13-O14 -166°; N12-C13-C15-N16 -132°; C18-C19-C20-O21 -177°; C19-C20-O22-C23 -179° | 1.20 |
| 3 | C1-C2-C3-C4 173°; C11-N12-C13-O14 -161°; N12-C13-C15-N16 -134°; C18-C19-C20-O21 13°; C19-C20-O22-C23 180° | 1.61 |
| 4 | C1-C2-C3-C4 26°; C11-N12-C13-O14 179°; N12-C13-C15-N16 116°; C18-C19-C20-O21 -7°; C19-C20-O22-C23 -179°; C2 on C3 axial; N12 on C3 equatorial; F5 on C4 axial; C10 on C9 axial | 2.83 |
| 5 | C1-C2-C3-C4 -175°; C11-N12-C13-O14 1°; N12-C13-C15-N16 102°; C18-C19-C20-O21 -179°; C19-C20-O22-C23 179° | 3.75 |

CC[C@@]12[C@H](F)CCN[C@H]1CCN2C(=O)c1[nH]ccc1C(=O)OC

| conformer | shape | energy above the lowest (kcal/mol) |
| --- | --- | --- |
| 1 | C1-C2-C3-C4 57°; C11-N12-C13-O14 -175°; N12-C13-C15-N16 -122°; C18-C19-C20-O21 -175°; C19-C20-O22-C23 -179°; C2 on C3 axial; N12 on C3 equatorial; F5 on C4 axial; C10 on C9 equatorial | 0.00 |
| 2 | C1-C2-C3-C4 58°; C11-N12-C13-O14 -177°; N12-C13-C15-N16 -116°; C18-C19-C20-O21 8°; C19-C20-O22-C23 179°; C2 on C3 axial; N12 on C3 equatorial; F5 on C4 axial; C10 on C9 equatorial | 0.55 |
| 3 | C1-C2-C3-C4 144°; C11-N12-C13-O14 161°; N12-C13-C15-N16 140°; C18-C19-C20-O21 168°; C19-C20-O22-C23 177°; C2 on C3 axial; N12 on C3 equatorial; F5 on C4 axial; C10 on C9 equatorial | 0.74 |
| 4 | C1-C2-C3-C4 48°; C11-N12-C13-O14 168°; N12-C13-C15-N16 126°; C18-C19-C20-O21 -14°; C19-C20-O22-C23 -179°; C2 on C3 axial; N12 on C3 equatorial; F5 on C4 axial; C10 on C9 equatorial | 1.24 |

Nc1ccc([C@@H](F)COC(F)(F)F)cc1

| conformer | shape | energy above the lowest (kcal/mol) |
| --- | --- | --- |
| 1 | H16-N1-C2-C3 -157°; C4-C5-C6-F7 145°; C5-C6-C8-O9 174°; C6-C8-O9-C10 179°; C8-O9-C10-F11 180° | 0.00 |
| 2 | H16-N1-C2-C3 -26°; C4-C5-C6-F7 147°; C5-C6-C8-O9 177°; C6-C8-O9-C10 -100°; C8-O9-C10-F11 -63° | 0.39 |
| 3 | H16-N1-C2-C3 -26°; C4-C5-C6-F7 -33°; C5-C6-C8-O9 177°; C6-C8-O9-C10 -100°; C8-O9-C10-F11 57° | 0.48 |
| 4 | H16-N1-C2-C3 -26°; C4-C5-C6-F7 137°; C5-C6-C8-O9 67°; C6-C8-O9-C10 -171°; C8-O9-C10-F11 -58° | 0.70 |
| 5 | H16-N1-C2-C3 156°; C4-C5-C6-F7 -42°; C5-C6-C8-O9 -56°; C6-C8-O9-C10 176°; C8-O9-C10-F11 -60° | 0.97 |

C=C(C)COCOCc1ccc(N)cc1

| conformer | shape | energy above the lowest (kcal/mol) |
| --- | --- | --- |
| 1 | C1-C2-C4-O5 124°; C2-C4-O5-C6 -69°; C4-O5-C6-O7 -65°; O5-C6-O7-C8 -63°; C6-O7-C8-C9 -64° | 0.00 |
| 2 | C1-C2-C4-O5 -123°; C2-C4-O5-C6 70°; C4-O5-C6-O7 65°; O5-C6-O7-C8 65°; C6-O7-C8-C9 66° | 0.02 |
| 3 | C1-C2-C4-O5 127°; C2-C4-O5-C6 171°; C4-O5-C6-O7 65°; O5-C6-O7-C8 60°; C6-O7-C8-C9 60° | 0.25 |
| 4 | C1-C2-C4-O5 -1°; C2-C4-O5-C6 179°; C4-O5-C6-O7 64°; O5-C6-O7-C8 60°; C6-O7-C8-C9 61° | 0.27 |
| 5 | C1-C2-C4-O5 -126°; C2-C4-O5-C6 -177°; C4-O5-C6-O7 66°; O5-C6-O7-C8 61°; C6-O7-C8-C9 60° | 0.27 |

CC(C)(C)c1cc(CO)no1

| conformer | shape | energy above the lowest (kcal/mol) |
| --- | --- | --- |
| 1 | C1-C2-C5-C6 0°; C6-C7-C8-O9 125°; C7-C8-O9-H24 48° | 0.00 |
| 2 | C1-C2-C5-C6 118°; C6-C7-C8-O9 -42°; C7-C8-O9-H24 177° | 0.17 |
| 3 | C1-C2-C5-C6 0°; C6-C7-C8-O9 0°; C7-C8-O9-H24 -179° | 0.61 |

CS(=O)(=O)[C@@H]1CCC[C@@H](Cc2ccccc2)C1

| conformer | shape | energy above the lowest (kcal/mol) |
| --- | --- | --- |
| 1 | C1-S2-C5-C6 -176°; C8-C9-C10-C11 -177°; C9-C10-C11-C12 -112°; S2 on C5 axial; C10 on C9 equatorial | 0.00 |
| 2 | C1-S2-C5-C6 -67°; C8-C9-C10-C11 -62°; C9-C10-C11-C12 107°; S2 on C5 axial; C10 on C9 equatorial | 0.88 |
| 3 | C1-S2-C5-C6 -64°; C8-C9-C10-C11 -177°; C9-C10-C11-C12 64°; S2 on C5 axial; C10 on C9 equatorial | 1.17 |
| 4 | C1-S2-C5-C6 -66°; C8-C9-C10-C11 63°; C9-C10-C11-C12 91°; S2 on C5 axial; C10 on C9 equatorial | 1.34 |
| 5 | C1-S2-C5-C6 63°; C8-C9-C10-C11 -65°; C9-C10-C11-C12 102°; S2 on C5 axial; C10 on C9 equatorial | 3.07 |